**Tautomers (calculated, gas phase, 298.15 K, ±1.5 kJ/mol)**

tautomer A	tautomer B	ΔH (A to B) (kJ/mol)	ΔG (A to B) (kJ/mol)
OC1=CC(O)CN1Cl	O=C1CC(O)CN1Cl	-84	-82
C=C(O)C=CCl	CC(=O)C=CCl	-40	-42
C=C(O)NC=CCCl	CC(=O)NC=CCCl	-101	-103
CC(O)=NC=CCCl	CC(=O)NC=CCCl	-51	-51
CC(=O)N=CCCCl	CC(=O)NC=CCCl	-27	-27
C=C(O)N=CCCCl	CC(=O)NC=CCCl	-94	-97
CS(=O)C(O)=C1CO1	CS(=O)C(=O)C1CO1	-68	-68